Computed conformers (gas phase, atoms numbered as in the SMILES, hydrogens last, machine-learned potential, ±0.004 eV):

C=C[C@@H](OC(=O)CCC(=O)O)c1ccc(F)cc1:

conformer  shape                                                                                      relative energy (eV)
1          C1-C2-C3-O4 1°; C2-C3-O4-C5 -155°; C3-O4-C5-O6 2°; O4-C5-C7-C8 -167°; C5-C7-C8-C9 66°      0.000
2          C1-C2-C3-O4 -3°; C2-C3-O4-C5 -157°; C3-O4-C5-O6 9°; O4-C5-C7-C8 23°; C5-C7-C8-C9 49°       0.029
3          C1-C2-C3-O4 -125°; C2-C3-O4-C5 -81°; C3-O4-C5-O6 1°; O4-C5-C7-C8 164°; C5-C7-C8-C9 -67°    0.038
4          C1-C2-C3-O4 122°; C2-C3-O4-C5 -160°; C3-O4-C5-O6 3°; O4-C5-C7-C8 -178°; C5-C7-C8-C9 -178°  0.068
5          C1-C2-C3-O4 107°; C2-C3-O4-C5 63°; C3-O4-C5-O6 -1°; O4-C5-C7-C8 -158°; C5-C7-C8-C9 66°     0.082

CC(=O)O[C@@H](C[C@@H]1CO1)OC(F)(F)F:

conformer  shape                                                                                       relative energy (eV)
1          C1-C2-O4-C5 -176°; C2-O4-C5-C6 100°; O4-C5-C6-C7 -62°; C5-C6-C7-C8 149°; O4-C5-O10-C11 92°  0.000
2          C1-C2-O4-C5 176°; C2-O4-C5-C6 138°; O4-C5-C6-C7 -178°; C5-C6-C7-C8 140°; O4-C5-O10-C11 85°  0.010
3          C1-C2-O4-C5 175°; C2-O4-C5-C6 92°; O4-C5-C6-C7 179°; C5-C6-C7-C8 137°; O4-C5-O10-C11 93°    0.031
4          C1-C2-O4-C5 176°; C2-O4-C5-C6 93°; O4-C5-C6-C7 -175°; C5-C6-C7-C8 -92°; O4-C5-O10-C11 93°   0.042
5          C1-C2-O4-C5 177°; C2-O4-C5-C6 90°; O4-C5-C6-C7 57°; C5-C6-C7-C8 -97°; O4-C5-O10-C11 89°     0.061